# Conformers, calculated (gas phase, atoms numbered as in the SMILES, hydrogens last, machine-learned potential, ±0.1 kcal/mol)

## NS(=O)(=O)[C@@H]1OC[C@H](Br)[C@H](O)S1

{"conformer": "1", "shape": "H13-N1-S2-O3 49°; N1-S2-C5-O6 51°; C8-C10-O11-H20 -54°; S2 on C5 equatorial; Br9 on C8 axial; O11 on C10 equatorial", "energy_above_the_lowest_kcal_per_mol": 0.00}
{"conformer": "2", "shape": "H13-N1-S2-O3 142°; N1-S2-C5-O6 56°; C8-C10-O11-H20 -54°; S2 on C5 equatorial; Br9 on C8 axial; O11 on C10 equatorial", "energy_above_the_lowest_kcal_per_mol": 2.04}
{"conformer": "3", "shape": "H13-N1-S2-O3 128°; N1-S2-C5-O6 56°; C8-C10-O11-H20 -71°; hydrogen bond O11-H···O6 2.18 Å", "energy_above_the_lowest_kcal_per_mol": 2.53}
{"conformer": "4", "shape": "H13-N1-S2-O3 13°; N1-S2-C5-O6 174°; C8-C10-O11-H20 -79°; hydrogen bond O11-H···O3 2.06 Å", "energy_above_the_lowest_kcal_per_mol": 2.77}
{"conformer": "5", "shape": "H13-N1-S2-O3 -177°; N1-S2-C5-O6 50°; C8-C10-O11-H20 -179°", "energy_above_the_lowest_kcal_per_mol": 2.77}

## Cc1ccc(-c2ccc(S)s2)cc1

{"conformer": "1", "shape": "C4-C5-C6-C7 152°; C8-C9-S10-H21 103°", "energy_above_the_lowest_kcal_per_mol": 0.00}
{"conformer": "2", "shape": "C4-C5-C6-C7 -152°; C8-C9-S10-H21 107°", "energy_above_the_lowest_kcal_per_mol": 0.01}

## C=C(Cl)N1CC[C@@H](F)[C@@H]1SC

{"conformer": "1", "shape": "C1-C2-N4-C5 4°; C7-C9-S10-C11 179°", "energy_above_the_lowest_kcal_per_mol": 0.00}
{"conformer": "2", "shape": "C1-C2-N4-C5 8°; C7-C9-S10-C11 81°", "energy_above_the_lowest_kcal_per_mol": 0.49}
{"conformer": "3", "shape": "C1-C2-N4-C5 -162°; C7-C9-S10-C11 80°", "energy_above_the_lowest_kcal_per_mol": 0.58}
{"conformer": "4", "shape": "C1-C2-N4-C5 -155°; C7-C9-S10-C11 -74°", "energy_above_the_lowest_kcal_per_mol": 0.86}
{"conformer": "5", "shape": "C1-C2-N4-C5 2°; C7-C9-S10-C11 -104°", "energy_above_the_lowest_kcal_per_mol": 1.19}

## C=C(Cl)N1CC[C@@H](F)[C@H]1SC

{"conformer": "1", "shape": "C1-C2-N4-C5 -3°; C7-C9-S10-C11 -178°", "energy_above_the_lowest_kcal_per_mol": 0.00}
{"conformer": "2", "shape": "C1-C2-N4-C5 3°; C7-C9-S10-C11 -86°", "energy_above_the_lowest_kcal_per_mol": 0.04}
{"conformer": "3", "shape": "C1-C2-N4-C5 146°; C7-C9-S10-C11 83°", "energy_above_the_lowest_kcal_per_mol": 0.46}
{"conformer": "4", "shape": "C1-C2-N4-C5 -175°; C7-C9-S10-C11 -84°", "energy_above_the_lowest_kcal_per_mol": 1.24}
{"conformer": "5", "shape": "C1-C2-N4-C5 -18°; C7-C9-S10-C11 73°", "energy_above_the_lowest_kcal_per_mol": 1.32}